Vibrations, computed (gas phase, harmonic):

O=C1C[C@H](O)CN1O, C4H7NO3

Frequencies (harmonic, cm-1): 106, 147, 228, 304, 339, 386, 399, 438, 516, 595, 664, 705, 825, 866, 900, 974, 1056, 1072, 1112, 1179, 1205, 1222, 1266, 1295, 1320, 1335, 1421, 1438, 1463, 1524, 1542, 1766, 3032, 3072, 3132, 3134, 3141, 3600, 3813
Zero-point energy: 314 kJ/mol
Entropy at 298.15 K (vibrations below 60 cm^-1 counted as 60): 353.1 J/(mol K)
Rotational constants (GHz): 3.479, 1.840, 1.389

C#CCC[C@H](O)[C@@H](O)CC(C)=O, C9H14O3

Frequencies (harmonic, cm-1): 32, 38, 68, 80, 113, 118, 134, 198, 232, 258, 294, 329, 346, 388, 404, 445, 468, 527, 580, 608, 622, 644, 647, 673, 792, 840, 857, 875, 902, 983, 988, 1017, 1043, 1083, 1090, 1132, 1143, 1195, 1212, 1218, 1235, 1256, 1326, 1340, 1358, 1371, 1391, 1402, 1411, 1432, 1444, 1467, 1473, 1486, 1487, 1495, 1756, 2172, 3018, 3036, 3046, 3053, 3058, 3075, 3082, 3092, 3113, 3117, 3166, 3462, 3748, 3793
Zero-point energy: 573 kJ/mol
Entropy at 298.15 K (vibrations below 60 cm^-1 counted as 60): 489.1 J/(mol K)
Rotational constants (GHz): 1.338, 0.506, 0.452

CC(C)([C@H](/C=N\O)NO)[C@@H]1C[C@@H]1NO, C8H17N3O3

Frequencies (harmonic, cm-1): 47, 52, 78, 105, 160, 175, 179, 208, 238, 246, 256, 266, 274, 292, 304, 331, 350, 352, 389, 421, 442, 488, 496, 525, 564, 644, 703, 754, 792, 850, 866, 902, 909, 919, 924, 960, 991, 1001, 1022, 1035, 1050, 1062, 1074, 1095, 1131, 1148, 1178, 1206, 1218, 1229, 1280, 1300, 1307, 1332, 1338, 1349, 1361, 1395, 1404, 1408, 1416, 1430, 1488, 1489, 1492, 1504, 1512, 1516, 1525, 1710, 3035, 3038, 3062, 3107, 3112, 3122, 3124, 3128, 3134, 3171, 3175, 3225, 3480, 3488, 3839, 3846, 3848
Zero-point energy: 696 kJ/mol
Entropy at 298.15 K (vibrations below 60 cm^-1 counted as 60): 512.4 J/(mol K)
Rotational constants (GHz): 0.876, 0.560, 0.482

C[C@]12CC[C@H](CO)O[C@H]1C[C@@H]2B(O)O, C9H17BO4

Frequencies (harmonic, cm-1): 40, 42, 83, 94, 136, 168, 194, 248, 260, 268, 282, 336, 364, 403, 414, 438, 446, 489, 510, 524, 525, 583, 615, 634, 668, 732, 803, 881, 885, 904, 915, 941, 965, 983, 1001, 1017, 1021, 1029, 1047, 1053, 1089, 1111, 1124, 1136, 1173, 1177, 1194, 1223, 1252, 1255, 1270, 1282, 1290, 1306, 1322, 1352, 1372, 1376, 1394, 1400, 1403, 1417, 1430, 1443, 1475, 1492, 1500, 1503, 1506, 1512, 2991, 3006, 3022, 3028, 3034, 3041, 3050, 3062, 3080, 3089, 3095, 3098, 3103, 3127, 3798, 3893, 3894
Zero-point energy: 701 kJ/mol
Entropy at 298.15 K (vibrations below 60 cm^-1 counted as 60): 487.9 J/(mol K)
Rotational constants (GHz): 1.566, 0.382, 0.343

C[C@]12CC[C@H](CO)O[C@@H]1C[C@H]2B(O)O, C9H17BO4

Frequencies (harmonic, cm-1): 33, 59, 86, 102, 137, 180, 221, 248, 269, 291, 312, 349, 352, 402, 421, 426, 452, 493, 528, 534, 560, 594, 617, 657, 711, 755, 784, 827, 868, 893, 915, 947, 968, 980, 984, 1006, 1014, 1031, 1038, 1058, 1078, 1100, 1121, 1147, 1162, 1181, 1187, 1216, 1245, 1250, 1259, 1265, 1311, 1340, 1344, 1363, 1372, 1380, 1390, 1407, 1412, 1430, 1436, 1465, 1487, 1500, 1503, 1507, 1521, 1524, 2942, 2980, 3030, 3030, 3041, 3051, 3057, 3072, 3080, 3105, 3108, 3113, 3131, 3137, 3809, 3853, 3886
Zero-point energy: 702 kJ/mol
Entropy at 298.15 K (vibrations below 60 cm^-1 counted as 60): 482.4 J/(mol K)
Rotational constants (GHz): 1.401, 0.409, 0.401

CS(=O)(=O)c1ccc([SiH3])s1, C5H8O2S2Si

Frequencies (harmonic, cm-1): 40, 50, 70, 107, 157, 192, 219, 262, 300, 316, 399, 436, 463, 529, 557, 584, 626, 689, 698, 768, 780, 837, 925, 939, 953, 971, 972, 979, 1024, 1051, 1110, 1187, 1235, 1319, 1354, 1387, 1451, 1460, 1462, 1542, 2263, 2267, 2273, 3060, 3166, 3178, 3209, 3232
Zero-point energy: 317 kJ/mol
Entropy at 298.15 K (vibrations below 60 cm^-1 counted as 60): 447.9 J/(mol K)
Rotational constants (GHz): 2.372, 0.464, 0.428